Conformers, calculated (isolated molecules, atoms numbered as in the SMILES, hydrogens last, from a machine-learned potential, ±0.4 kJ/mol)

**Nc1n[nH]c(F)c1O/C=N/O**

{"conformer": "1", "shape": "H12-N1-C2-N3 9°; C5-C7-O8-C9 -127°; C7-O8-C9-N10 -4°; C9-N10-O11-H16 -176°", "energy_above_the_lowest_kj_per_mol": 0.00}
{"conformer": "2", "shape": "H12-N1-C2-N3 147°; C5-C7-O8-C9 67°; C7-O8-C9-N10 -5°; C9-N10-O11-H16 178°", "energy_above_the_lowest_kj_per_mol": 5.89}
{"conformer": "3", "shape": "H12-N1-C2-N3 145°; C5-C7-O8-C9 108°; C7-O8-C9-N10 172°; C9-N10-O11-H16 180°", "energy_above_the_lowest_kj_per_mol": 12.01}

**Nc1n[nH]c(F)c1O/C=N\O**

{"conformer": "1", "shape": "H12-N1-C2-N3 144°; C5-C7-O8-C9 106°; C7-O8-C9-N10 177°; C9-N10-O11-H16 179°", "energy_above_the_lowest_kj_per_mol": 0.00}
{"conformer": "2", "shape": "H12-N1-C2-N3 156°; C5-C7-O8-C9 -69°; C7-O8-C9-N10 -178°; C9-N10-O11-H16 -179°", "energy_above_the_lowest_kj_per_mol": 3.42}
{"conformer": "3", "shape": "H12-N1-C2-N3 143°; C5-C7-O8-C9 110°; C7-O8-C9-N10 -180°; C9-N10-O11-H16 1°", "energy_above_the_lowest_kj_per_mol": 7.13}
{"conformer": "4", "shape": "H12-N1-C2-N3 151°; C5-C7-O8-C9 -78°; C7-O8-C9-N10 177°; C9-N10-O11-H16 -1°", "energy_above_the_lowest_kj_per_mol": 9.74}

**C=CC/C=C(\O)Cc1ccc(Cl)cc1**

{"conformer": "1", "shape": "C1-C2-C3-C4 123°; C2-C3-C4-C5 -56°; C4-C5-O6-H21 14°; C4-C5-C7-C8 1°; C5-C7-C8-C9 -91°", "energy_above_the_lowest_kj_per_mol": 0.00}
{"conformer": "2", "shape": "C1-C2-C3-C4 4°; C2-C3-C4-C5 65°; C4-C5-O6-H21 -18°; C4-C5-C7-C8 110°; C5-C7-C8-C9 92°", "energy_above_the_lowest_kj_per_mol": 0.65}
{"conformer": "3", "shape": "C1-C2-C3-C4 121°; C2-C3-C4-C5 -54°; C4-C5-O6-H21 16°; C4-C5-C7-C8 -108°; C5-C7-C8-C9 -77°", "energy_above_the_lowest_kj_per_mol": 0.90}
{"conformer": "4", "shape": "C1-C2-C3-C4 122°; C2-C3-C4-C5 -47°; C4-C5-O6-H21 9°; C4-C5-C7-C8 116°; C5-C7-C8-C9 -82°", "energy_above_the_lowest_kj_per_mol": 1.97}
{"conformer": "5", "shape": "C1-C2-C3-C4 116°; C2-C3-C4-C5 115°; C4-C5-O6-H21 -161°; C4-C5-C7-C8 125°; C5-C7-C8-C9 119°", "energy_above_the_lowest_kj_per_mol": 5.75}

**C=C(/C=C/B(O)O)CF**

{"conformer": "1", "shape": "C1-C2-C3-C4 180°; C3-C4-B5-O6 180°; C4-B5-O6-H14 -1°; C4-B5-O7-H15 180°; C1-C2-C8-F9 0°", "energy_above_the_lowest_kj_per_mol": 0.00}
{"conformer": "2", "shape": "C1-C2-C3-C4 -180°; C3-C4-B5-O6 178°; C4-B5-O6-H14 -180°; C4-B5-O7-H15 0°; C1-C2-C8-F9 0°", "energy_above_the_lowest_kj_per_mol": 1.41}
{"conformer": "3", "shape": "C1-C2-C3-C4 180°; C3-C4-B5-O6 -179°; C4-B5-O6-H14 179°; C4-B5-O7-H15 0°; C1-C2-C8-F9 116°", "energy_above_the_lowest_kj_per_mol": 4.72}

**C=C(/C=C\B(O)O)CF**

{"conformer": "1", "shape": "C1-C2-C3-C4 59°; C3-C4-B5-O6 178°; C4-B5-O6-H14 -179°; C4-B5-O7-H15 -4°; C1-C2-C8-F9 3°", "energy_above_the_lowest_kj_per_mol": 0.00}
{"conformer": "2", "shape": "C1-C2-C3-C4 60°; C3-C4-B5-O6 179°; C4-B5-O6-H14 1°; C4-B5-O7-H15 -4°; C1-C2-C8-F9 4°", "energy_above_the_lowest_kj_per_mol": 11.06}
{"conformer": "3", "shape": "C1-C2-C3-C4 48°; C3-C4-B5-O6 -123°; C4-B5-O6-H14 4°; C4-B5-O7-H15 180°; C1-C2-C8-F9 6°", "energy_above_the_lowest_kj_per_mol": 12.49}

**Cc1ccc(C[C@@H](Cl)C(F)(F)F)cc1**

{"conformer": "1", "shape": "C4-C5-C6-C7 81°; C5-C6-C7-Cl8 68°; C6-C7-C9-F10 -57°", "energy_above_the_lowest_kj_per_mol": 0.00}
{"conformer": "2", "shape": "C4-C5-C6-C7 106°; C5-C6-C7-Cl8 167°; C6-C7-C9-F10 -176°", "energy_above_the_lowest_kj_per_mol": 5.51}
{"conformer": "3", "shape": "C4-C5-C6-C7 85°; C5-C6-C7-Cl8 -65°; C6-C7-C9-F10 -70°", "energy_above_the_lowest_kj_per_mol": 6.98}